Reaction thermochemistry (computed, gas phase, 298.15 K, ±2 to 5 kJ/mol):

reaction: type | heat of reaction (kJ/mol)
C#CC1(NC)CCC1 + hydrogen, [H][H] = C#CC(CCC)NC: opening of the four-membered ring with hydrogen | -128.3
C#CC1(NC)CCC1 + chlorine, ClCl = C#CC1(NC)CC(Cl)C1 + hydrogen chloride, Cl: chlorination of a saturated carbon | -132.5
C#CC1(NC)CCC1 + hydrogen, [H][H] = C=CC1(NC)CCC1: hydrogenation of the C#C bond to C=C | -169.8
C#CC1(NC)CCC1 + hydrogen, [H][H] = C#CC(C)(CC)NC: opening of the four-membered ring with hydrogen | -142.0
C#CC1(NC)CCC1 + chlorine, ClCl = C#CC1(NCCl)CCC1 + hydrogen chloride, Cl: chlorination of a saturated carbon | -122.0
C#CC1(NC)CCC1 + methane, C = acetylene, C#C + CNC1(C)CCC1: exchange of groups with methane | 26.0
C#CC1(O)CCCC1 + hydrogen, [H][H] = C=CC1(O)CCCC1: hydrogenation of the C#C bond to C=C | -176.7
C#CC1(O)CCCC1 + chlorine, ClCl = C#CC1(O)CCCC1Cl + hydrogen chloride, Cl: chlorination of a saturated carbon | -131.3
C#CC1(O)CCCC1 + methane, C = acetylene, C#C + CC1(O)CCCC1: exchange of groups with methane | 18.3
C#CC1(O)CCCC1 + chlorine, ClCl = C#CC1(O)CCC(Cl)C1 + hydrogen chloride, Cl: chlorination of a saturated carbon | -129.4
C#CC1(O)CCCC1 = C#CC1=CCCC1 + water, O: loss of water | 22.1
C#CC1(O)CCCCC1 + hydrogen, [H][H] = C=CC1(O)CCCCC1: hydrogenation of the C#C bond to C=C | -174.1
C#CC1(O)CCCCC1 = C#CC1=CCCCC1 + water, O: loss of water | 31.7
C#CC1(O)CCCCC1 + chlorine, ClCl = C#CC1(O)CCC(Cl)CC1 + hydrogen chloride, Cl: chlorination of a saturated carbon | -133.7
C#CC1(O)CCCCC1 + chlorine, ClCl = C#CC1(O)CCCCC1Cl + hydrogen chloride, Cl: chlorination of a saturated carbon | -132.7
C#CC1(O)CCCCC1 + methane, C = acetylene, C#C + CC1(O)CCCCC1: exchange of groups with methane | 19.1
C#CC1(OC(=O)c2n[nH]c(C(C)C)n2)CC1(C#C)OC(F)(F)F + methane, C = C#CC1(OC(=O)c2n[nH]c(C)n2)CC1(C#C)OC(F)(F)F + propane, CCC: exchange of groups with methane | 18.5
C#CC1(OC(=O)c2n[nH]c(C(C)C)n2)CC1(C#C)OC(F)(F)F + chlorine, ClCl = C#CC1(OC(=O)c2n[nH]c(C(C)(C)Cl)n2)CC1(C#C)OC(F)(F)F + hydrogen chloride, Cl: chlorination of a saturated carbon | -131.6
C#CC1(OC(=O)c2n[nH]c(C(C)C)n2)CC1(C#C)OC(F)(F)F + chlorine, ClCl = C#CC1(OC(=O)c2n[nH]c(C(C)CCl)n2)CC1(C#C)OC(F)(F)F + hydrogen chloride, Cl: chlorination of a saturated carbon | -120.3
C#CC1(OC(=O)c2n[nH]c(C(C)C)n2)CC1(C#C)OC(F)(F)F + hydrogen, [H][H] = C#CC(OC(=O)c1n[nH]c(C(C)C)n1)C(C)(C#C)OC(F)(F)F: opening of the three-membered ring with hydrogen | -160.9
C#CC1(OC(=O)c2n[nH]c(C(C)C)n2)CC1(C#C)OC(F)(F)F + water, O = C#CC1(O)CC1(C#C)OC(F)(F)F + CC(C)c1nc(C(=O)O)n[nH]1: hydrolysis of the C(=O)-O bond | -5.0
C#CC1(OC(=O)c2n[nH]c(C(C)C)n2)CC1(C#C)OC(F)(F)F + hydrogen, [H][H] = C#CC1(OC(=O)c2n[nH]c(C(C)C)n2)CC1(C=C)OC(F)(F)F: hydrogenation of the C#C bond to C=C | -181.1
C#CC1(OC(=O)c2n[nH]c(C(C)C)n2)CC1(C#C)OC(F)(F)F + hydrogen, [H][H] = C#CC(CC(C#C)OC(F)(F)F)OC(=O)c1n[nH]c(C(C)C)n1: opening of the three-membered ring with hydrogen | -169.4
C#CC1(OC(=O)c2n[nH]c(C(C)C)n2)CC1(C#C)OC(F)(F)F + methane, C = acetylene, C#C + C#CC1(OC(=O)c2n[nH]c(C(C)C)n2)CC1(C)OC(F)(F)F: exchange of groups with methane | 3.7